Tautomeric equilibria (calculated, gas phase, 298.15 K, machine-learned potential, ±0.6 kcal/mol)

tautomer A,tautomer B,ΔH (A to B) (kcal/mol),ΔG (A to B) (kcal/mol)
O=C(O)C(Cc1ccc([N+](=O)[O-])cc1)C(F)F,O=[N+]([O-])c1ccc(CC(=C(O)O)C(F)F)cc1,21.4,21.7
O=C(O)C(Cc1ccc([N+](=O)[O-])cc1)C1CC1,O=[N+]([O-])c1ccc(CC(=C(O)O)C2CC2)cc1,22.8,22.8
O=C(O)C(Cc1cccs1)C(F)(F)F,OC(O)=C(Cc1cccs1)C(F)(F)F,21.6,21.9
O=C(O)C(Cc1ccncc1)c1ccccc1,OC(O)=C(Cc1ccncc1)c1ccccc1,21.4,21.4
O=C(O)C(Cl)CB(O)O,OB(O)CC(Cl)=C(O)O,21.3,21.0
O=C(O)C(Cl)CC(F)(F)F,OC(O)=C(Cl)CC(F)(F)F,18.8,18.5
O=C(O)C(S)Cc1cccs1,OC(O)=C(S)Cc1cccs1,18.1,18.3
O=C(O)C(S)Cc1cccs1,OC(O)C(S)=Cc1cccs1,21.9,22.0
O=C(O)C(S)Cc1cccs1,OC(O)C(=S)Cc1cccs1,24.5,24.5
O=C(O)CC(C(=O)O)c1ccc(Cl)cc1,OC(O)=CC(=C(O)O)c1ccc(Cl)cc1,42.0,42.3
O=C(O)CC(C(=O)O)c1ccc(Cl)cc1,O=C(O)CC(=C(O)O)c1ccc(Cl)cc1,20.3,21.1
O=C(O)CC(C(=O)O)c1ccc(Cl)cc1,O=C(O)C(C=C(O)O)c1ccc(Cl)cc1,23.1,23.9